**Calculated tautomers (gas phase, 298.15 K, ±0.6 kcal/mol)**

tautomer A,tautomer B,ΔH (A to B) (kcal/mol),ΔG (A to B) (kcal/mol)
CC(=O)Nc1cccc(S(=O)(=O)NCC(N)=O)c1,CC(=O)Nc1cccc(S(=O)(=O)NC=C(N)O)c1,20.0,19.6
CC(=O)Nc1cccc(S(=O)(=O)NCC(N)=O)c1,CC(O)=Nc1cccc(S(=O)(=O)NCC(N)=O)c1,9.7,9.7
CC(=O)Nc1cccc(S(=O)(=O)NCC(N)=O)c1,CC(=O)Nc1cccc(S(=O)(=O)NCC(=N)O)c1,13.2,12.8
CC(=O)Nc1cccc(S(=O)(=O)NCC(N)=O)c1,C=C(O)Nc1cccc(S(=O)(=O)NCC(=N)O)c1,37.3,37.7
CC#CC(O)C(O)C=O,CC#CC(O)C(O)=CO,7.3,6.9
CC#CC(O)C(O)C=O,CC#CC(O)C(=O)CO,-1.2,-1.9
CC#CC(O)C(O)C=O,CC#CC(=O)C(O)CO,-4.2,-4.3
CC#CC(O)C(O)C=O,CC#CC(O)=C(O)CO,2.8,2.5
CC(=O)Nc1cc(N)cc(CN)c1,C=C(O)Nc1cc(N)cc(CN)c1,24.9,25.4
CC(=O)Nc1cc(N)cc(CN)c1,CC(O)=Nc1cc(N)cc(CN)c1,10.5,10.8